**Computed bond lengths and angles (gas phase, atoms numbered as in the SMILES, hydrogens last)**

**CN(C)c1cccc2ccc(C#N)cc12**

{"bond": "C1-N2", "length_angstrom": 1.450}
{"bond": "N2-C3", "length_angstrom": 1.461}
{"bond": "N2-C4", "length_angstrom": 1.413}
{"bond": "C4:C5", "length_angstrom": 1.377}
{"bond": "C5:C6", "length_angstrom": 1.412}
{"bond": "C6:C7", "length_angstrom": 1.368}
{"bond": "C7:C8", "length_angstrom": 1.416}
{"bond": "C8:C9", "length_angstrom": 1.418}
{"bond": "C9:C10", "length_angstrom": 1.367}
{"bond": "C10:C11", "length_angstrom": 1.416}
{"bond": "C11-C12", "length_angstrom": 1.434}
{"bond": "C12#N13", "length_angstrom": 1.159}
{"bond": "C11:C14", "length_angstrom": 1.377}
{"bond": "C14:C15", "length_angstrom": 1.413}
{"bond": "C15:C4", "length_angstrom": 1.433}
{"bond": "C15:C8", "length_angstrom": 1.419}
{"bond": "C1-H16", "length_angstrom": 1.088}
{"bond": "C1-H17", "length_angstrom": 1.087}
{"bond": "C1-H18", "length_angstrom": 1.099}
{"bond": "C3-H19", "length_angstrom": 1.089}
{"bond": "C3-H20", "length_angstrom": 1.086}
{"bond": "C3-H21", "length_angstrom": 1.098}
{"bond": "C5-H22", "length_angstrom": 1.080}
{"bond": "C6-H23", "length_angstrom": 1.081}
{"bond": "C7-H24", "length_angstrom": 1.081}
{"bond": "C9-H25", "length_angstrom": 1.082}
{"bond": "C10-H26", "length_angstrom": 1.080}
{"bond": "C14-H27", "length_angstrom": 1.079}

{"angle": "C1-N2-C3", "value_degrees": 110.3}
{"angle": "C1-N2-C4", "value_degrees": 115.5}
{"angle": "C3-N2-C4", "value_degrees": 113.3}
{"angle": "N2-C4-C5", "value_degrees": 123.1}
{"angle": "N2-C4-C15", "value_degrees": 118.0}
{"angle": "C5-C4-C15", "value_degrees": 118.9}
{"angle": "C4-C5-C6", "value_degrees": 121.1}
{"angle": "C5-C6-C7", "value_degrees": 120.9}
{"angle": "C6-C7-C8", "value_degrees": 119.9}
{"angle": "C7-C8-C9", "value_degrees": 121.2}
{"angle": "C7-C8-C15", "value_degrees": 119.6}
{"angle": "C9-C8-C15", "value_degrees": 119.2}
{"angle": "C8-C9-C10", "value_degrees": 121.2}
{"angle": "C9-C10-C11", "value_degrees": 119.4}

**C=C(/C=N/O)O/N=C(/CNC)c1cc(NO)co1**

{"bond": "C1=C2", "length_angstrom": 1.337}
{"bond": "C2-C3", "length_angstrom": 1.457}
{"bond": "C3=N4", "length_angstrom": 1.278}
{"bond": "N4-O5", "length_angstrom": 1.399}
{"bond": "C2-O6", "length_angstrom": 1.365}
{"bond": "O6-N7", "length_angstrom": 1.400}
{"bond": "N7=C8", "length_angstrom": 1.287}
{"bond": "C8-C9", "length_angstrom": 1.504}
{"bond": "C9-N10", "length_angstrom": 1.456}
{"bond": "N10-C11", "length_angstrom": 1.455}
{"bond": "C8-C12", "length_angstrom": 1.450}
{"bond": "C12:C13", "length_angstrom": 1.368}
{"bond": "C13:C14", "length_angstrom": 1.425}
{"bond": "C14-N15", "length_angstrom": 1.407}
{"bond": "N15-O16", "length_angstrom": 1.427}
{"bond": "C14:C17", "length_angstrom": 1.358}
{"bond": "C17:O18", "length_angstrom": 1.362}
{"bond": "O18:C12", "length_angstrom": 1.368}
{"bond": "C1-H19", "length_angstrom": 1.078}
{"bond": "C1-H20", "length_angstrom": 1.075}
{"bond": "C3-H21", "length_angstrom": 1.085}
{"bond": "O5-H22", "length_angstrom": 0.960}
{"bond": "C9-H23", "length_angstrom": 1.089}
{"bond": "C9-H24", "length_angstrom": 1.100}
{"bond": "N10-H25", "length_angstrom": 1.011}
{"bond": "C11-H26", "length_angstrom": 1.089}
{"bond": "C11-H27", "length_angstrom": 1.087}
{"bond": "C11-H28", "length_angstrom": 1.098}
{"bond": "C13-H29", "length_angstrom": 1.075}
{"bond": "N15-H30", "length_angstrom": 1.013}
{"bond": "O16-H31", "length_angstrom": 0.960}
{"bond": "C17-H32", "length_angstrom": 1.072}

{"angle": "C1-C2-C3", "value_degrees": 121.7}
{"angle": "C1-C2-O6", "value_degrees": 126.7}
{"angle": "C3-C2-O6", "value_degrees": 111.6}
{"angle": "C2-C3-N4", "value_degrees": 121.0}
{"angle": "C3-N4-O5", "value_degrees": 109.9}
{"angle": "C2-O6-N7", "value_degrees": 112.4}
{"angle": "O6-N7-C8", "value_degrees": 110.5}
{"angle": "N7-C8-C9", "value_degrees": 114.7}
{"angle": "N7-C8-C12", "value_degrees": 126.3}
{"angle": "C9-C8-C12", "value_degrees": 119.0}
{"angle": "C8-C9-N10", "value_degrees": 111.5}
{"angle": "C9-N10-C11", "value_degrees": 111.0}
{"angle": "C8-C12-C13", "value_degrees": 135.5}
{"angle": "C8-C12-O18", "value_degrees": 114.5}

**C=C(/C=N/O)O/N=C(\CNC)c1cc(NO)co1**

{"bond": "C1=C2", "length_angstrom": 1.336}
{"bond": "C2-C3", "length_angstrom": 1.457}
{"bond": "C3=N4", "length_angstrom": 1.278}
{"bond": "N4-O5", "length_angstrom": 1.397}
{"bond": "C2-O6", "length_angstrom": 1.366}
{"bond": "O6-N7", "length_angstrom": 1.403}
{"bond": "N7=C8", "length_angstrom": 1.287}
{"bond": "C8-C9", "length_angstrom": 1.519}
{"bond": "C9-N10", "length_angstrom": 1.451}
{"bond": "N10-C11", "length_angstrom": 1.454}
{"bond": "C8-C12", "length_angstrom": 1.451}
{"bond": "C12:C13", "length_angstrom": 1.367}
{"bond": "C13:C14", "length_angstrom": 1.427}
{"bond": "C14-N15", "length_angstrom": 1.408}
{"bond": "N15-O16", "length_angstrom": 1.427}
{"bond": "C14:C17", "length_angstrom": 1.357}
{"bond": "C17:O18", "length_angstrom": 1.364}
{"bond": "O18:C12", "length_angstrom": 1.354}
{"bond": "C1-H19", "length_angstrom": 1.078}
{"bond": "C1-H20", "length_angstrom": 1.076}
{"bond": "C3-H21", "length_angstrom": 1.085}
{"bond": "O5-H22", "length_angstrom": 0.960}
{"bond": "C9-H23", "length_angstrom": 1.089}
{"bond": "C9-H24", "length_angstrom": 1.090}
{"bond": "N10-H25", "length_angstrom": 1.012}
{"bond": "C11-H26", "length_angstrom": 1.091}
{"bond": "C11-H27", "length_angstrom": 1.097}
{"bond": "C11-H28", "length_angstrom": 1.088}
{"bond": "C13-H29", "length_angstrom": 1.075}
{"bond": "N15-H30", "length_angstrom": 1.013}
{"bond": "O16-H31", "length_angstrom": 0.960}
{"bond": "C17-H32", "length_angstrom": 1.072}

{"angle": "C1-C2-C3", "value_degrees": 122.3}
{"angle": "C1-C2-O6", "value_degrees": 126.4}
{"angle": "C3-C2-O6", "value_degrees": 111.3}
{"angle": "C2-C3-N4", "value_degrees": 120.3}
{"angle": "C3-N4-O5", "value_degrees": 110.1}
{"angle": "C2-O6-N7", "value_degrees": 112.4}
{"angle": "O6-N7-C8", "value_degrees": 109.0}
{"angle": "N7-C8-C9", "value_degrees": 124.3}
{"angle": "N7-C8-C12", "value_degrees": 116.3}
{"angle": "C9-C8-C12", "value_degrees": 119.4}
{"angle": "C8-C9-N10", "value_degrees": 115.9}
{"angle": "C9-N10-C11", "value_degrees": 113.3}
{"angle": "C8-C12-C13", "value_degrees": 131.0}
{"angle": "C8-C12-O18", "value_degrees": 118.7}

**C=C(/C=N\O)O/N=C(/CNC)c1cc(NO)co1**

{"bond": "C1=C2", "length_angstrom": 1.340}
{"bond": "C2-C3", "length_angstrom": 1.466}
{"bond": "C3=N4", "length_angstrom": 1.280}
{"bond": "N4-O5", "length_angstrom": 1.399}
{"bond": "C2-O6", "length_angstrom": 1.367}
{"bond": "O6-N7", "length_angstrom": 1.407}
{"bond": "N7=C8", "length_angstrom": 1.287}
{"bond": "C8-C9", "length_angstrom": 1.515}
{"bond": "C9-N10", "length_angstrom": 1.453}
{"bond": "N10-C11", "length_angstrom": 1.456}
{"bond": "C8-C12", "length_angstrom": 1.449}
{"bond": "C12:C13", "length_angstrom": 1.366}
{"bond": "C13:C14", "length_angstrom": 1.425}
{"bond": "C14-N15", "length_angstrom": 1.407}
{"bond": "N15-O16", "length_angstrom": 1.427}
{"bond": "C14:C17", "length_angstrom": 1.358}
{"bond": "C17:O18", "length_angstrom": 1.361}
{"bond": "O18:C12", "length_angstrom": 1.368}
{"bond": "C1-H19", "length_angstrom": 1.078}
{"bond": "C1-H20", "length_angstrom": 1.075}
{"bond": "C3-H21", "length_angstrom": 1.082}
{"bond": "O5-H22", "length_angstrom": 0.960}
{"bond": "C9-H23", "length_angstrom": 1.089}
{"bond": "C9-H24", "length_angstrom": 1.089}
{"bond": "N10-H25", "length_angstrom": 1.011}
{"bond": "C11-H26", "length_angstrom": 1.088}
{"bond": "C11-H27", "length_angstrom": 1.096}
{"bond": "C11-H28", "length_angstrom": 1.090}
{"bond": "C13-H29", "length_angstrom": 1.075}
{"bond": "N15-H30", "length_angstrom": 1.013}
{"bond": "O16-H31", "length_angstrom": 0.960}
{"bond": "C17-H32", "length_angstrom": 1.072}

{"angle": "C1-C2-C3", "value_degrees": 118.9}
{"angle": "C1-C2-O6", "value_degrees": 125.6}
{"angle": "C3-C2-O6", "value_degrees": 115.5}
{"angle": "C2-C3-N4", "value_degrees": 133.7}
{"angle": "C3-N4-O5", "value_degrees": 114.3}
{"angle": "C2-O6-N7", "value_degrees": 111.0}
{"angle": "O6-N7-C8", "value_degrees": 111.8}
{"angle": "N7-C8-C9", "value_degrees": 114.6}
{"angle": "N7-C8-C12", "value_degrees": 127.0}
{"angle": "C9-C8-C12", "value_degrees": 118.3}
{"angle": "C8-C9-N10", "value_degrees": 114.6}
{"angle": "C9-N10-C11", "value_degrees": 113.4}
{"angle": "C8-C12-C13", "value_degrees": 135.4}
{"angle": "C8-C12-O18", "value_degrees": 114.5}

**C=C(/C=N\O)O/N=C(\CNC)c1cc(NO)co1**

{"bond": "C1=C2", "length_angstrom": 1.339}
{"bond": "C2-C3", "length_angstrom": 1.466}
{"bond": "C3=N4", "length_angstrom": 1.280}
{"bond": "N4-O5", "length_angstrom": 1.396}
{"bond": "C2-O6", "length_angstrom": 1.364}
{"bond": "O6-N7", "length_angstrom": 1.405}
{"bond": "N7=C8", "length_angstrom": 1.288}
{"bond": "C8-C9", "length_angstrom": 1.519}
{"bond": "C9-N10", "length_angstrom": 1.452}
{"bond": "N10-C11", "length_angstrom": 1.454}
{"bond": "C8-C12", "length_angstrom": 1.455}
{"bond": "C12:C13", "length_angstrom": 1.364}
{"bond": "C13:C14", "length_angstrom": 1.425}
{"bond": "C14-N15", "length_angstrom": 1.407}
{"bond": "N15-O16", "length_angstrom": 1.427}
{"bond": "C14:C17", "length_angstrom": 1.359}
{"bond": "C17:O18", "length_angstrom": 1.364}
{"bond": "O18:C12", "length_angstrom": 1.359}
{"bond": "C1-H19", "length_angstrom": 1.078}
{"bond": "C1-H20", "length_angstrom": 1.075}
{"bond": "C3-H21", "length_angstrom": 1.082}
{"bond": "O5-H22", "length_angstrom": 0.960}
{"bond": "C9-H23", "length_angstrom": 1.089}
{"bond": "C9-H24", "length_angstrom": 1.088}
{"bond": "N10-H25", "length_angstrom": 1.011}
{"bond": "C11-H26", "length_angstrom": 1.098}
{"bond": "C11-H27", "length_angstrom": 1.088}
{"bond": "C11-H28", "length_angstrom": 1.090}
{"bond": "C13-H29", "length_angstrom": 1.075}
{"bond": "N15-H30", "length_angstrom": 1.013}
{"bond": "O16-H31", "length_angstrom": 0.960}
{"bond": "C17-H32", "length_angstrom": 1.072}

{"angle": "C1-C2-C3", "value_degrees": 119.7}
{"angle": "C1-C2-O6", "value_degrees": 125.9}
{"angle": "C3-C2-O6", "value_degrees": 114.3}
{"angle": "C2-C3-N4", "value_degrees": 133.1}
{"angle": "C3-N4-O5", "value_degrees": 114.4}
{"angle": "C2-O6-N7", "value_degrees": 112.3}
{"angle": "O6-N7-C8", "value_degrees": 109.2}
{"angle": "N7-C8-C9", "value_degrees": 124.4}
{"angle": "N7-C8-C12", "value_degrees": 114.7}
{"angle": "C9-C8-C12", "value_degrees": 120.8}
{"angle": "C8-C9-N10", "value_degrees": 114.5}
{"angle": "C9-N10-C11", "value_degrees": 113.2}
{"angle": "C8-C12-C13", "value_degrees": 132.6}
{"angle": "C8-C12-O18", "value_degrees": 117.0}